Bonds broken and formed, computed (isolated molecules, 298.15 K, bond dissociation enthalpies in kcal/mol, from a machine-learned potential, ±0.5 kcal/mol)

N#CCC=CC=CN + water (O) -> N#CCC=CC=C(N)O + hydrogen ([H][H]): ΔH 12.4 kcal/mol
  broken: C-H in N#CCC=CC=CN 108.0, O-H in water (O) 118.6
  formed: C-O in N#CCC=CC=C(N)O 110.1, H-H in hydrogen ([H][H]) 104.1